**Reaction energies (calculated, isolated molecules, 298.15 K, ±0.9 kcal/mol)**

{"reaction": "CC(=O)NCC(O)Cc1cccc(O)c1 -> CC(=O)NCC=Cc1cccc(O)c1 + water (O)", "type": "reverse of the addition of water to the C=C bond", "delta_h_kcal_per_mol": 12.1}
{"reaction": "CC(=O)NCC=Cc1cccc(O)c1Cl + hydrogen chloride (Cl) -> CC(=O)NCC=Cc1cccc(O)c1 + chlorine (ClCl)", "type": "reverse of the chlorination of the aromatic ring", "delta_h_kcal_per_mol": 29.6}
{"reaction": "CC(=O)NCC(O)Cc1cccc(OC(C)=O)c1 -> CC(=O)NCC=Cc1cccc(OC(C)=O)c1 + water (O)", "type": "reverse of the addition of water to the C=C bond", "delta_h_kcal_per_mol": 16.2}
{"reaction": "acetic acid (CC(=O)O) + CC(=O)Oc1cccc(C=CCN)c1 -> CC(=O)NCC=Cc1cccc(OC(C)=O)c1 + water (O)", "type": "reverse of the hydrolysis of the C(=O)-N bond", "delta_h_kcal_per_mol": -6.3}
{"reaction": "ethane (CC) + O=CNCC=Cc1cccc(S)c1 -> CC(=O)NCC=Cc1cccc(S)c1 + methane (C)", "type": "reverse of the exchange of groups with methane", "delta_h_kcal_per_mol": -9.8}
{"reaction": "CC=Cc1cccc(S)c1 + N-methylacetamide (CNC(C)=O) -> CC(=O)NCC=Cc1cccc(S)c1 + methane (C)", "type": "reverse of the exchange of groups with methane", "delta_h_kcal_per_mol": -4.8}
{"reaction": "CC(=O)Nc1cccc(C2CC=CCC2CBr)c1 -> CC(=O)Nc1cccc(C=CCBr)c1 + 1,3-butadiene (C=CC=C)", "type": "reverse of the Diels-Alder reaction with 1,3-butadiene", "delta_h_kcal_per_mol": 38.0}
{"reaction": "CC(=O)Nc1cccc(C=CCN)c1 + hydrogen bromide (Br) -> CC(=O)Nc1cccc(C=CCBr)c1 + ammonia (N)", "type": "reverse of the exchange of bromine for amino", "delta_h_kcal_per_mol": -5.6}
{"reaction": "CC(=O)Nc1ccc(Cl)c(C=CCC#N)c1 + hydrogen chloride (Cl) -> CC(=O)Nc1cccc(C=CCC#N)c1 + chlorine (ClCl)", "type": "reverse of the chlorination of the aromatic ring", "delta_h_kcal_per_mol": 28.1}
{"reaction": "ethane (CC) + N#CCC=Cc1cccc(NC=O)c1 -> CC(=O)Nc1cccc(C=CCC#N)c1 + methane (C)", "type": "reverse of the exchange of groups with methane", "delta_h_kcal_per_mol": -9.3}
{"reaction": "CC(=O)Nc1cc(Cl)cc(C=CCC(=O)O)c1 + hydrogen chloride (Cl) -> CC(=O)Nc1cccc(C=CCC(=O)O)c1 + chlorine (ClCl)", "type": "reverse of the chlorination of the aromatic ring", "delta_h_kcal_per_mol": 28.9}
{"reaction": "CC(=O)Nc1cccc(C2CC=CCC2CC(=O)O)c1 -> CC(=O)Nc1cccc(C=CCC(=O)O)c1 + 1,3-butadiene (C=CC=C)", "type": "reverse of the Diels-Alder reaction with 1,3-butadiene", "delta_h_kcal_per_mol": 38.3}